Vibrations (calculated, gas phase, harmonic)

**O=C1N[C@H](Br)[C@H]1[N+](=O)[O-], C3H3BrN2O3**

Vibrational wavenumbers, cm⁻¹: 43, 68, 120, 182, 211, 297, 431, 460, 494, 590, 624, 720, 816, 821, 940, 979, 1017, 1071, 1163, 1174, 1229, 1300, 1314, 1384, 1402, 1619, 1897, 3170, 3185, 3626
Zero-point energy: 193.5 kJ/mol
Entropy at 298.15 K (vibrations below 60 cm^-1 counted as 60): 393.8 J/(mol K)
Rotational constants (GHz): 1.879, 0.700, 0.583

**O=C1N[C@H](Br)[C@@H]1[N+](=O)[O-], C3H3BrN2O3**

Vibrational wavenumbers, cm⁻¹: 53, 63, 119, 158, 276, 299, 388, 441, 547, 592, 616, 708, 799, 835, 938, 954, 1023, 1065, 1163, 1176, 1268, 1306, 1314, 1382, 1399, 1619, 1899, 3146, 3166, 3627
Zero-point energy: 193.4 kJ/mol
Entropy at 298.15 K (vibrations below 60 cm^-1 counted as 60): 392.4 J/(mol K)
Rotational constants (GHz): 1.662, 0.976, 0.714

**N#Cc1c(Cl)ncc(F)c1/C=N/O, C7H3ClFN3O**

Vibrational wavenumbers, cm⁻¹: 37, 85, 118, 122, 146, 156, 257, 286, 333, 348, 383, 389, 428, 469, 471, 520, 587, 592, 642, 698, 766, 778, 896, 941, 957, 1020, 1062, 1221, 1239, 1270, 1305, 1320, 1394, 1448, 1491, 1601, 1617, 1666, 2282, 3143, 3201, 3828
Zero-point energy: 248.3 kJ/mol
Entropy at 298.15 K (vibrations below 60 cm^-1 counted as 60): 446.7 J/(mol K)
Rotational constants (GHz): 1.133, 0.503, 0.348

**N#Cc1c(Cl)ncc(F)c1/C=N\O, C7H3ClFN3O**

Vibrational wavenumbers, cm⁻¹: 55, 76, 114, 126, 156, 176, 237, 274, 360, 380, 386, 405, 426, 463, 525, 564, 582, 604, 644, 701, 759, 828, 854, 906, 939, 965, 1050, 1218, 1229, 1257, 1315, 1339, 1380, 1414, 1480, 1607, 1621, 1690, 2284, 3198, 3202, 3836
Zero-point energy: 249.0 kJ/mol
Entropy at 298.15 K (vibrations below 60 cm^-1 counted as 60): 443.8 J/(mol K)
Rotational constants (GHz): 1.135, 0.556, 0.397

**NNc1nnc(C(=O)O)n1[C@H](O)c1cc2nnsc2cn1, C9H8N8O3S**

Vibrational wavenumbers, cm⁻¹: 26, 31, 57, 81, 93, 116, 149, 166, 187, 215, 239, 240, 248, 282, 304, 323, 354, 376, 398, 430, 498, 504, 523, 534, 563, 601, 620, 651, 674, 683, 706, 725, 747, 762, 772, 778, 781, 792, 816, 880, 891, 915, 939, 969, 983, 1060, 1107, 1124, 1141, 1182, 1194, 1228, 1233, 1272, 1289, 1326, 1336, 1362, 1368, 1375, 1403, 1412, 1423, 1479, 1483, 1496, 1507, 1558, 1576, 1597, 1639, 1705, 1799, 3084, 3190, 3233, 3466, 3518, 3538, 3561, 3628
Zero-point energy: 529.4 kJ/mol
Entropy at 298.15 K (vibrations below 60 cm^-1 counted as 60): 556.8 J/(mol K)
Rotational constants (GHz): 0.466, 0.189, 0.155

**CSc1cnc(OC(C)=O)cn1, C7H8N2O2S**

Vibrational wavenumbers, cm⁻¹: 30, 56, 58, 72, 95, 152, 180, 182, 289, 338, 361, 426, 434, 475, 527, 592, 607, 649, 730, 748, 789, 860, 910, 939, 946, 984, 991, 1028, 1045, 1071, 1153, 1205, 1235, 1271, 1316, 1350, 1361, 1410, 1465, 1480, 1481, 1487, 1493, 1566, 1616, 1834, 3062, 3069, 3145, 3161, 3165, 3181, 3186, 3199
Zero-point energy: 385.5 kJ/mol
Entropy at 298.15 K (vibrations below 60 cm^-1 counted as 60): 465.2 J/(mol K)
Rotational constants (GHz): 2.895, 0.367, 0.352